Conformers, computed (gas phase, atoms numbered as in the SMILES, hydrogens last, from a machine-learned potential, ±0.4 kJ/mol)

**COc1ccc(C(=O)O)[nH]1**

conformer: shape | energy above the lowest (kJ/mol)
1: C1-O2-C3-C4 -1°; C5-C6-C7-O8 179°; C6-C7-O9-H16 180° | 0.00
2: C1-O2-C3-C4 1°; C5-C6-C7-O8 1°; C6-C7-O9-H16 -180° | 5.26
3: C1-O2-C3-C4 -180°; C5-C6-C7-O8 180°; C6-C7-O9-H16 180° | 11.19
4: C1-O2-C3-C4 -180°; C5-C6-C7-O8 0°; C6-C7-O9-H16 180° | 17.89
5: C1-O2-C3-C4 0°; C5-C6-C7-O8 180°; C6-C7-O9-H16 0° | 18.16

17
COc1ccc(C(=O)O)[nH]1 conformer 1, 0.00 kJ/mol
C -0.69 2.60 -1.65
O 0.39 1.77 -1.27
C 0.03 0.73 -0.50
C -1.18 0.33 0.02
C -0.92 -0.85 0.77
C 0.43 -1.11 0.68
C 1.27 -2.15 1.22
O 2.46 -2.23 1.02
O 0.59 -3.04 1.97
N 1.00 -0.13 -0.10
H -1.16 3.04 -0.77
H -0.26 3.38 -2.27
H -1.43 2.04 -2.22
H -2.13 0.81 -0.12
H -1.63 -1.44 1.32
H 1.25 -3.69 2.26
H 1.97 -0.08 -0.34

17
COc1ccc(C(=O)O)[nH]1 conformer 2, 5.26 kJ/mol
C -1.36 -2.05 1.91
O -0.63 -1.90 0.70
C -0.31 -0.63 0.41
C -0.55 0.57 1.06
C 0.04 1.57 0.26
C 0.60 0.97 -0.84
C 1.32 1.54 -1.95
O 1.57 2.71 -2.10
O 1.71 0.59 -2.85
N 0.37 -0.39 -0.73
H -2.31 -1.51 1.85
H -1.54 -3.11 2.02
H -0.78 -1.68 2.75
H -1.07 0.70 1.99
H 0.06 2.63 0.45
H 2.19 1.07 -3.54
H 0.67 -1.09 -1.39

17
COc1ccc(C(=O)O)[nH]1 conformer 3, 11.19 kJ/mol
C -2.88 0.32 0.18
O -2.20 -0.79 -0.37
C -0.86 -0.74 -0.36
C 0.01 -1.69 -0.84
C 1.31 -1.19 -0.61
C 1.19 0.04 0.01
C 2.13 1.01 0.49
O 1.82 2.06 1.01
O 3.42 0.66 0.29
N -0.16 0.30 0.15
H -3.94 0.11 0.09
H -2.63 0.44 1.24
H -2.64 1.23 -0.36
H -0.27 -2.62 -1.30
H 2.25 -1.67 -0.85
H 3.95 1.39 0.65
H -0.50 1.14 0.58

17
COc1ccc(C(=O)O)[nH]1 conformer 4, 17.89 kJ/mol
C -2.23 1.69 0.03
O -0.90 2.13 -0.19
C 0.04 1.17 -0.17
C 1.40 1.35 -0.36
C 1.99 0.07 -0.25
C 0.99 -0.84 -0.00
C 1.05 -2.27 0.19
O 2.04 -2.95 0.17
O -0.19 -2.80 0.41
N -0.21 -0.14 0.04
H -2.33 1.24 1.02
H -2.85 2.58 -0.02
H -2.55 0.98 -0.73
H 1.88 2.29 -0.55
H 3.03 -0.18 -0.34
H -0.05 -3.74 0.53
H -1.10 -0.58 0.21

**COc1ccc(C(C)=O)[nH]1**

1: C1-O2-C3-C4 0°; C5-C6-C7-C8 0° | 0.00
2: C1-O2-C3-C4 -179°; C5-C6-C7-C8 0° | 10.30
3: C1-O2-C3-C4 1°; C5-C6-C7-C8 -180° | 18.46
4: C1-O2-C3-C4 -179°; C5-C6-C7-C8 180° | 33.10

19
COc1ccc(C(C)=O)[nH]1 conformer 1, 0.00 kJ/mol
C 3.33 -0.82 -1.05
O 2.15 -1.43 -0.54
C 1.15 -0.57 -0.32
C 1.04 0.80 -0.49
C -0.28 1.13 -0.07
C -0.91 -0.03 0.32
C -2.24 -0.31 0.83
C -3.19 0.85 1.00
O -2.56 -1.46 1.12
N -0.01 -1.06 0.16
H 4.05 -1.62 -1.18
H 3.13 -0.34 -2.01
H 3.71 -0.09 -0.34
H 1.80 1.47 -0.85
H -0.71 2.12 -0.07
H -3.35 1.34 0.04
H -4.13 0.48 1.39
H -2.77 1.58 1.69
H -0.22 -2.02 0.38

19
COc1ccc(C(C)=O)[nH]1 conformer 2, 10.30 kJ/mol
C 1.77 1.65 -2.28
O 0.82 0.64 -2.58
C 0.20 0.08 -1.53
C -0.74 -0.93 -1.56
C -1.10 -1.19 -0.22
C -0.37 -0.33 0.58
C -0.30 -0.12 2.01
C -1.17 -0.97 2.90
O 0.46 0.73 2.47
N 0.42 0.44 -0.24
H 1.29 2.50 -1.78
H 2.57 1.26 -1.66
H 2.17 1.98 -3.23
H -1.11 -1.41 -2.46
H -1.81 -1.92 0.12
H -2.22 -0.84 2.63
H -1.01 -0.68 3.93
H -0.92 -2.02 2.77
H 1.05 1.14 0.12

19
COc1ccc(C(C)=O)[nH]1 conformer 3, 18.46 kJ/mol
C -1.06 3.11 -0.99
O -1.06 2.07 -0.01
C -0.31 1.01 -0.35
C 0.47 0.72 -1.45
C 1.01 -0.57 -1.21
C 0.54 -1.02 -0.00
C 0.80 -2.28 0.68
C 0.13 -2.51 2.02
O 1.53 -3.13 0.19
N -0.28 -0.03 0.52
H -0.05 3.49 -1.13
H -1.69 3.90 -0.60
H -1.45 2.74 -1.93
H 0.64 1.35 -2.30
H 1.67 -1.12 -1.86
H -0.96 -2.47 1.91
H 0.42 -3.48 2.40
H 0.42 -1.73 2.73
H -0.77 -0.05 1.39

19
COc1ccc(C(C)=O)[nH]1 conformer 4, 33.10 kJ/mol
C 0.03 2.38 -1.75
O -1.21 1.95 -1.21
C -1.17 0.86 -0.42
C -2.24 0.26 0.21
C -1.72 -0.84 0.92
C -0.36 -0.89 0.71
C 0.63 -1.82 1.22
C 2.07 -1.61 0.81
O 0.32 -2.75 1.95
N -0.03 0.18 -0.12
H -0.18 3.25 -2.35
H 0.73 2.65 -0.96
H 0.47 1.60 -2.38
H -3.26 0.59 0.14
H -2.26 -1.54 1.52
H 2.43 -0.64 1.16
H 2.68 -2.39 1.25
H 2.17 -1.64 -0.28
H 0.89 0.40 -0.44

**COc1ccc(NC(C)=O)[nH]1**

1: C1-O2-C3-C4 0°; C5-C6-N7-C8 -178°; C6-N7-C8-C9 178°; hydrogen bond N11-H···O10 2.03 Å | 0.00
2: C1-O2-C3-C4 -180°; C5-C6-N7-C8 179°; C6-N7-C8-C9 -179°; hydrogen bond N11-H···O10 1.98 Å | 12.11
3: C1-O2-C3-C4 1°; C5-C6-N7-C8 -7°; C6-N7-C8-C9 178° | 23.97
4: C1-O2-C3-C4 -1°; C5-C6-N7-C8 0°; C6-N7-C8-C9 0° | 29.36
5: C1-O2-C3-C4 0°; C5-C6-N7-C8 -179°; C6-N7-C8-C9 -1° | 32.70

**CSc1ccc(C2CC2)[nH]1**

1: C1-S2-C3-C4 92°; C5-C6-C7-C8 34° | 0.00
2: C1-S2-C3-C4 91°; C5-C6-C7-C8 -31° | 0.15
3: C1-S2-C3-C4 -13°; C5-C6-C7-C8 102° | 8.83

**CSc1ccc(CO)[nH]1**

1: C1-S2-C3-C4 91°; C5-C6-C7-O8 -126°; C6-C7-O8-H17 56° | 0.00
2: C1-S2-C3-C4 89°; C5-C6-C7-O8 -148°; C6-C7-O8-H17 -169° | 4.44
3: C1-S2-C3-C4 0°; C5-C6-C7-O8 127°; C6-C7-O8-H17 -56° | 7.15
4: C1-S2-C3-C4 16°; C5-C6-C7-O8 -142°; C6-C7-O8-H17 -171° | 12.74
5: C1-S2-C3-C4 0°; C5-C6-C7-O8 -56°; C6-C7-O8-H17 -38° | 17.30

18
CSc1ccc(CO)[nH]1 conformer 1, 0.00 kJ/mol
C -0.26 2.61 -1.89
S -1.43 1.22 -1.99
C -1.02 0.36 -0.54
C -1.53 0.45 0.74
C -0.82 -0.49 1.54
C 0.08 -1.13 0.73
C 1.07 -2.20 1.03
O 2.39 -1.85 0.64
N -0.05 -0.62 -0.53
H -0.44 3.19 -0.99
H 0.76 2.25 -1.92
H -0.45 3.23 -2.77
H -2.31 1.12 1.04
H -0.97 -0.68 2.59
H 0.85 -3.11 0.47
H 1.02 -2.44 2.09
H 2.61 -1.02 1.07
H 0.50 -0.88 -1.32

18
CSc1ccc(CO)[nH]1 conformer 2, 4.44 kJ/mol
C 0.25 -2.89 1.53
S 0.99 -2.56 -0.09
C 0.89 -0.82 -0.14
C 1.77 0.14 0.28
C 1.17 1.41 0.04
C -0.06 1.17 -0.54
C -1.09 2.10 -1.07
O -2.36 1.50 -0.85
N -0.21 -0.18 -0.65
H 0.25 -3.97 1.66
H -0.77 -2.52 1.57
H 0.85 -2.43 2.31
H 2.74 -0.05 0.72
H 1.59 2.38 0.25
H -0.94 2.27 -2.14
H -1.01 3.06 -0.55
H -3.02 2.00 -1.34
H -1.05 -0.63 -0.98

18
CSc1ccc(CO)[nH]1 conformer 3, 7.15 kJ/mol
C 2.12 2.78 -0.14
S 1.62 1.67 1.18
C 0.49 0.68 0.30
C 0.06 0.70 -1.01
C -0.86 -0.38 -1.16
C -0.98 -1.01 0.05
C -1.79 -2.17 0.49
O -1.01 -3.19 1.11
N -0.15 -0.35 0.94
H 2.84 3.47 0.29
H 1.26 3.34 -0.51
H 2.58 2.23 -0.95
H 0.37 1.39 -1.77
H -1.39 -0.65 -2.06
H -2.34 -2.55 -0.37
H -2.52 -1.88 1.25
H -0.32 -3.44 0.49
H 0.03 -0.65 1.88

18
CSc1ccc(CO)[nH]1 conformer 4, 12.74 kJ/mol
C -3.06 1.44 -1.00
S -1.81 1.89 0.21
C -0.62 0.67 -0.16
C -0.45 -0.17 -1.24
C 0.70 -0.97 -0.96
C 1.19 -0.59 0.26
C 2.39 -1.02 1.03
O 2.03 -1.07 2.41
N 0.39 0.42 0.73
H -2.70 1.59 -2.01
H -3.91 2.10 -0.82
H -3.37 0.40 -0.86
H -1.07 -0.21 -2.12
H 1.11 -1.74 -1.59
H 3.21 -0.31 0.88
H 2.71 -2.00 0.66
H 2.83 -1.20 2.92
H 0.43 0.77 1.67

**Cc1ccc(C(=O)O)[nH]1**

1: C4-C5-C6-O7 180°; C5-C6-O8-H15 180° | 0.00
2: C4-C5-C6-O7 0°; C5-C6-O8-H15 -180° | 5.62
3: C4-C5-C6-O7 -180°; C5-C6-O8-H15 0° | 17.31

16
Cc1ccc(C(=O)O)[nH]1 conformer 1, 0.00 kJ/mol
C 0.66 2.02 1.59
C 0.38 0.72 0.92
C 0.54 -0.58 1.38
C 0.12 -1.46 0.35
C -0.29 -0.67 -0.71
C -0.81 -0.97 -2.02
O -1.13 -0.13 -2.83
O -0.92 -2.29 -2.26
N -0.12 0.64 -0.34
H 1.40 2.59 1.04
H -0.25 2.62 1.68
H 1.04 1.84 2.59
H 0.92 -0.85 2.35
H 0.11 -2.53 0.36
H -1.28 -2.37 -3.15
H -0.36 1.41 -0.95

16
Cc1ccc(C(=O)O)[nH]1 conformer 2, 5.62 kJ/mol
C -1.96 -1.63 0.35
C -1.02 -0.58 -0.14
C -1.09 0.25 -1.24
C 0.06 1.06 -1.26
C 0.82 0.70 -0.16
C 2.10 1.21 0.29
O 2.74 2.08 -0.24
O 2.52 0.58 1.42
N 0.15 -0.30 0.50
H -1.48 -2.61 0.39
H -2.81 -1.69 -0.32
H -2.33 -1.39 1.35
H -1.91 0.27 -1.95
H 0.34 1.82 -1.97
H 3.37 0.98 1.65
H 0.49 -0.74 1.34

16
Cc1ccc(C(=O)O)[nH]1 conformer 3, 17.31 kJ/mol
C 0.74 -2.49 0.18
C 0.23 -1.13 -0.15
C -0.43 -0.66 -1.27
C -0.69 0.71 -1.07
C -0.19 1.05 0.17
C -0.15 2.28 0.96
O 0.36 2.34 2.04
O -0.71 3.37 0.40
N 0.36 -0.08 0.71
H 1.82 -2.48 0.34
H 0.27 -2.89 1.07
H 0.53 -3.16 -0.65
H -0.68 -1.25 -2.13
H -1.20 1.37 -1.76
H -1.07 3.14 -0.46
H 0.80 -0.09 1.62